# Bond dissociation enthalpy by substituent, calculated (gas phase, 298.15 K, machine-learned potential, ±0.5 kcal/mol)

{"substituent": "methyl", "molecule": "Cc1cc(C(C)(C)C)no1", "product": "Cc1[c]c(C(C)(C)C)no1 + [H]", "bond_dissociation_enthalpy_kcal_per_mol": 119.7}
{"substituent": "phenyl", "molecule": "CC(C)(C)c1cc(-c2ccccc2)on1", "product": "CC(C)(C)c1[c]c(-c2ccccc2)on1 + [H]", "bond_dissociation_enthalpy_kcal_per_mol": 120.2}
{"substituent": "tert-butyl", "molecule": "CC(C)(C)c1cc(C(C)(C)C)on1", "product": "CC(C)(C)c1[c]c(C(C)(C)C)on1 + [H]", "bond_dissociation_enthalpy_kcal_per_mol": 120.2}
{"substituent": "aminomethyl", "molecule": "CC(C)(C)c1cc(CN)on1", "product": "CC(C)(C)c1[c]c(CN)on1 + [H]", "bond_dissociation_enthalpy_kcal_per_mol": 120.5}
{"substituent": "dimethylamino", "molecule": "CN(C)c1cc(C(C)(C)C)no1", "product": "CN(C)c1[c]c(C(C)(C)C)no1 + [H]", "bond_dissociation_enthalpy_kcal_per_mol": 120.6}
{"substituent": "H", "molecule": "CC(C)(C)c1ccon1", "product": "CC(C)(C)c1[c]con1 + [H]", "bond_dissociation_enthalpy_kcal_per_mol": 120.8}
{"substituent": "methylthio", "molecule": "CSc1cc(C(C)(C)C)no1", "product": "CSc1[c]c(C(C)(C)C)no1 + [H]", "bond_dissociation_enthalpy_kcal_per_mol": 121.0}
{"substituent": "amino", "molecule": "CC(C)(C)c1cc(N)on1", "product": "CC(C)(C)c1[c]c(N)on1 + [H]", "bond_dissociation_enthalpy_kcal_per_mol": 121.1}
{"substituent": "acetoxy", "molecule": "CC(=O)Oc1cc(C(C)(C)C)no1", "product": "CC(=O)Oc1[c]c(C(C)(C)C)no1 + [H]", "bond_dissociation_enthalpy_kcal_per_mol": 121.4}
{"substituent": "methoxycarbonyl", "molecule": "COC(=O)c1cc(C(C)(C)C)no1", "product": "COC(=O)c1[c]c(C(C)(C)C)no1 + [H]", "bond_dissociation_enthalpy_kcal_per_mol": 121.6}
{"substituent": "bromo", "molecule": "CC(C)(C)c1cc(Br)on1", "product": "CC(C)(C)c1[c]c(Br)on1 + [H]", "bond_dissociation_enthalpy_kcal_per_mol": 121.6}
{"substituent": "carboxy", "molecule": "CC(C)(C)c1cc(C(=O)O)on1", "product": "CC(C)(C)c1[c]c(C(=O)O)on1 + [H]", "bond_dissociation_enthalpy_kcal_per_mol": 121.6}
{"substituent": "formyl", "molecule": "CC(C)(C)c1cc(C=O)on1", "product": "CC(C)(C)c1[c]c(C=O)on1 + [H]", "bond_dissociation_enthalpy_kcal_per_mol": 121.7}
{"substituent": "chloro", "molecule": "CC(C)(C)c1cc(Cl)on1", "product": "CC(C)(C)c1[c]c(Cl)on1 + [H]", "bond_dissociation_enthalpy_kcal_per_mol": 121.7}
{"substituent": "cyano", "molecule": "CC(C)(C)c1cc(C#N)on1", "product": "CC(C)(C)c1[c]c(C#N)on1 + [H]", "bond_dissociation_enthalpy_kcal_per_mol": 121.7}
{"substituent": "trifluoromethyl", "molecule": "CC(C)(C)c1cc(C(F)(F)F)on1", "product": "CC(C)(C)c1[c]c(C(F)(F)F)on1 + [H]", "bond_dissociation_enthalpy_kcal_per_mol": 121.7}
{"substituent": "hydroxy", "molecule": "CC(C)(C)c1cc(O)on1", "product": "CC(C)(C)c1[c]c(O)on1 + [H]", "bond_dissociation_enthalpy_kcal_per_mol": 122.1}
{"substituent": "acetamido", "molecule": "CC(=O)Nc1cc(C(C)(C)C)no1", "product": "CC(=O)Nc1[c]c(C(C)(C)C)no1 + [H]", "bond_dissociation_enthalpy_kcal_per_mol": 122.1}
{"substituent": "methylsulfonyl", "molecule": "CC(C)(C)c1cc(S(C)(=O)=O)on1", "product": "CC(C)(C)c1[c]c(S(C)(=O)=O)on1 + [H]", "bond_dissociation_enthalpy_kcal_per_mol": 122.2}
{"substituent": "nitro", "molecule": "CC(C)(C)c1cc([N+](=O)[O-])on1", "product": "CC(C)(C)c1[c]c([N+](=O)[O-])on1 + [H]", "bond_dissociation_enthalpy_kcal_per_mol": 122.3}

{"substituent": "H", "molecule": "2-isopropenylpyridine, C=C(C)c1ccccn1", "product": "C=C(C)c1c[c]ccn1 + [H]", "bond_dissociation_enthalpy_kcal_per_mol": 111.8}
{"substituent": "mercapto", "molecule": "C=C(C)c1ncccc1S", "product": "C=C(C)c1ncc[c]c1S + [H]", "bond_dissociation_enthalpy_kcal_per_mol": 112.3}
{"substituent": "acetoxy", "molecule": "C=C(C)c1ncccc1OC(C)=O", "product": "C=C(C)c1ncc[c]c1OC(C)=O + [H]", "bond_dissociation_enthalpy_kcal_per_mol": 114.0}
{"substituent": "formyl", "molecule": "C=C(C)c1ncccc1C=O", "product": "C=C(C)c1ncc[c]c1C=O + [H]", "bond_dissociation_enthalpy_kcal_per_mol": 114.2}
{"substituent": "nitro", "molecule": "C=C(C)c1ncccc1[N+](=O)[O-]", "product": "C=C(C)c1ncc[c]c1[N+](=O)[O-] + [H]", "bond_dissociation_enthalpy_kcal_per_mol": 114.6}
{"substituent": "fluoro", "molecule": "C=C(C)c1ncccc1F", "product": "C=C(C)c1ncc[c]c1F + [H]", "bond_dissociation_enthalpy_kcal_per_mol": 114.7}

{"substituent": "acetyl", "molecule": "C=Cc1cccc(CCC(C)=O)c1", "product": "C=Cc1cc[c]c(CCC(C)=O)c1 + [H]", "bond_dissociation_enthalpy_kcal_per_mol": 112.5}
{"substituent": "formyl", "molecule": "C=Cc1cccc(CCC=O)c1", "product": "C=Cc1cc[c]c(CCC=O)c1 + [H]", "bond_dissociation_enthalpy_kcal_per_mol": 112.6}
{"substituent": "carbamoyl", "molecule": "C=Cc1cccc(CCC(N)=O)c1", "product": "C=Cc1cc[c]c(CCC(N)=O)c1 + [H]", "bond_dissociation_enthalpy_kcal_per_mol": 112.6}
{"substituent": "carboxy", "molecule": "C=Cc1cccc(CCC(=O)O)c1", "product": "C=Cc1cc[c]c(CCC(=O)O)c1 + [H]", "bond_dissociation_enthalpy_kcal_per_mol": 112.7}
{"substituent": "hydroxymethyl", "molecule": "C=Cc1cccc(CCCO)c1", "product": "C=Cc1cc[c]c(CCCO)c1 + [H]", "bond_dissociation_enthalpy_kcal_per_mol": 112.7}
{"substituent": "methoxycarbonyl", "molecule": "C=Cc1cccc(CCC(=O)OC)c1", "product": "C=Cc1cc[c]c(CCC(=O)OC)c1 + [H]", "bond_dissociation_enthalpy_kcal_per_mol": 112.7}
{"substituent": "phenyl", "molecule": "C=Cc1cccc(CCc2ccccc2)c1", "product": "C=Cc1cc[c]c(CCc2ccccc2)c1 + [H]", "bond_dissociation_enthalpy_kcal_per_mol": 112.7}
{"substituent": "acetamido", "molecule": "C=Cc1cccc(CCNC(C)=O)c1", "product": "C=Cc1cc[c]c(CCNC(C)=O)c1 + [H]", "bond_dissociation_enthalpy_kcal_per_mol": 112.7}
{"substituent": "methyl", "molecule": "C=Cc1cccc(CCC)c1", "product": "C=Cc1cc[c]c(CCC)c1 + [H]", "bond_dissociation_enthalpy_kcal_per_mol": 112.8}
{"substituent": "amino", "molecule": "C=Cc1cccc(CCN)c1", "product": "C=Cc1cc[c]c(CCN)c1 + [H]", "bond_dissociation_enthalpy_kcal_per_mol": 112.8}
{"substituent": "mercapto", "molecule": "C=Cc1cccc(CCS)c1", "product": "C=Cc1cc[c]c(CCS)c1 + [H]", "bond_dissociation_enthalpy_kcal_per_mol": 112.8}
{"substituent": "cyclopropyl", "molecule": "C=Cc1cccc(CCC2CC2)c1", "product": "C=Cc1cc[c]c(CCC2CC2)c1 + [H]", "bond_dissociation_enthalpy_kcal_per_mol": 112.8}
{"substituent": "nitro", "molecule": "C=Cc1cccc(CC[N+](=O)[O-])c1", "product": "C=Cc1cc[c]c(CC[N+](=O)[O-])c1 + [H]", "bond_dissociation_enthalpy_kcal_per_mol": 112.8}
{"substituent": "cyano", "molecule": "C=Cc1cccc(CCC#N)c1", "product": "C=Cc1cc[c]c(CCC#N)c1 + [H]", "bond_dissociation_enthalpy_kcal_per_mol": 112.8}
{"substituent": "tert-butyl", "molecule": "C=Cc1cccc(CCC(C)(C)C)c1", "product": "C=Cc1cc[c]c(CCC(C)(C)C)c1 + [H]", "bond_dissociation_enthalpy_kcal_per_mol": 112.8}
{"substituent": "hydroxy", "molecule": "C=Cc1cccc(CCO)c1", "product": "C=Cc1cc[c]c(CCO)c1 + [H]", "bond_dissociation_enthalpy_kcal_per_mol": 112.9}
{"substituent": "methoxy", "molecule": "C=Cc1cccc(CCOC)c1", "product": "C=Cc1cc[c]c(CCOC)c1 + [H]", "bond_dissociation_enthalpy_kcal_per_mol": 112.9}
{"substituent": "chloro", "molecule": "C=Cc1cccc(CCCl)c1", "product": "C=Cc1cc[c]c(CCCl)c1 + [H]", "bond_dissociation_enthalpy_kcal_per_mol": 113.0}
{"substituent": "fluoro", "molecule": "C=Cc1cccc(CCF)c1", "product": "C=Cc1cc[c]c(CCF)c1 + [H]", "bond_dissociation_enthalpy_kcal_per_mol": 113.0}
{"substituent": "bromo", "molecule": "C=Cc1cccc(CCBr)c1", "product": "C=Cc1cc[c]c(CCBr)c1 + [H]", "bond_dissociation_enthalpy_kcal_per_mol": 113.1}